## Proton affinities (calculated, gas phase, 298.15 K, from a machine-learned potential, ±0.02 eV)

### CSc1ccoc1

ion formed: atom; proton affinity (eV)
- C[SH+]c1ccoc1: S; 8.513

### CSc1cocc1Br

- C[SH+]c1cocc1Br: S; 8.531

### CSc1cocc1C#N

- CSc1cocc1C#[NH+]: N; 8.381
- C[SH+]c1cocc1C#N: S; 8.272

### CSc1cocc1CN

- CSc1cocc1C[NH3+]: N; 9.749
- C[SH+]c1cocc1CN: S; 8.902

### CSc1cocc1F

- C[SH+]c1cocc1F: S; 8.472

### CSc1cocc1N

- CSc1cocc1[NH3+]: N; 9.089
- C[SH+]c1cocc1N: S; 8.689

### CSc1cocc1O

- C[SH+]c1cocc1O: S; 8.727
- CSc1cocc1[OH2+]: O; 7.590

### CSc1cocc1S

- C[SH+]c1cocc1S: S; 8.593

### CSc1cocc1SC

- CSc1cocc1[SH+]C: S; 8.707